**Calculated bond strengths (isolated molecules, 298.15 K, machine-learned potential, ±2 kJ/mol)**

Cc1ccccc1C=O

bond: radicals formed; bond dissociation enthalpy (kJ/mol)
C-H: Cc1cc[c]cc1C=O + [H]; 474
C-H: Cc1ccc[c]c1C=O + [H]; 473
C-H: Cc1[c]cccc1C=O + [H]; 472
C-H: Cc1c[c]ccc1C=O + [H]; 471
C-C: [CH3] + O=Cc1[c]cccc1; 432
C-C: Cc1[c]cccc1 + [CH]=O; 411
C-H: Cc1ccccc1[C]=O + [H]; 377
C-H: [CH2]c1ccccc1C=O + [H]; 374

Cc1ccccc1CO

C-H: Cc1cc[c]cc1CO + [H]; 473
C-H: Cc1c[c]ccc1CO + [H]; 471
C-H: Cc1[c]cccc1CO + [H]; 471
C-H: Cc1ccc[c]c1CO + [H]; 470
O-H: Cc1ccccc1C[O] + [H]; 440
C-C: [CH3] + OCc1[c]cccc1; 432
C-C: Cc1[c]cccc1 + [CH2]O; 414
C-H: [CH2]c1ccccc1CO + [H]; 376
C-H: Cc1ccccc1[CH]O + [H]; 349
C-O: [CH2]c1ccccc1C + [OH]; 340